**Reaction energies (computed, isolated molecules, 298.15 K, ±2 kJ/mol)**

| reaction | reaction enthalpy (kJ/mol) | ΔG (kJ/mol) |
| --- | --- | --- |
| [N-]=[N+]=NCCCO → C=CCN=[N+]=[N-] + O | 40 | -8 |
| [N-]=[N+]=NCCCO + [H][H] → NCCCO + N#N | -326 | -332 |